## Calculated bond strengths (gas phase, 298.15 K, some bonds left out, from a machine-learned potential, ±0.6 kcal/mol)

### NC(=O)CCCO

bond: radicals formed | bond dissociation enthalpy (kcal/mol)
C-C: [CH2]C(N)=O + [CH2]CO | 88.5
C-C: [CH2]CC(N)=O + [CH2]O | 88.6
C-C: N[C]=O + [CH2]CCO | 89.5
C-H: NC(=O)CC[CH]O + hydrogen atom ([H]) | 92.2
C-H: NC(=O)[CH]CCO + hydrogen atom ([H]) | 94.0
C-O: [CH2]CCC(N)=O + hydroxyl radical ([OH]) | 96.3
C-H: NC(=O)C[CH]CO + hydrogen atom ([H]) | 98.6
C-N: amino radical ([NH2]) + O=[C]CCCO | 99.8
O-H: NC(=O)CCC[O] + hydrogen atom ([H]) | 105.4
N-H: [NH]C(=O)CCCO + hydrogen atom ([H]) | 113.6

### COc1ccc(C=CC=NCl)cc1

Cl-N: COc1ccc(C=CC=[N])cc1 + chlorine atom ([Cl]) | 56.3
C-O: methyl radical ([CH3]) + [O]c1ccc(C=CC=NCl)cc1 | 62.3
C-H: [CH2]Oc1ccc(C=CC=NCl)cc1 + hydrogen atom ([H]) | 98.0
C-O: methoxy radical (C[O]) + ClN=CC=Cc1cc[c]cc1 | 102.8
C-H: COc1ccc(C=[C]C=NCl)cc1 + hydrogen atom ([H]) | 105.4
C-H: COc1ccc([C]=CC=NCl)cc1 + hydrogen atom ([H]) | 106.2
C-H: COc1c[c]c(C=CC=NCl)cc1 + hydrogen atom ([H]) | 112.9
C-H: COc1[c]cc(C=CC=NCl)cc1 + hydrogen atom ([H]) | 112.9
C-C: COc1cc[c]cc1 + [CH]=CC=NCl | 120.4

### CC(=O)OCC(=O)C=Cc1ccc(C)cc1

C-O: CC([O])=O + [CH2]C(=O)C=Cc1ccc(C)cc1 | 81.1
C-C: [CH2]OC(C)=O + Cc1ccc(C=C[C]=O)cc1 | 81.2
C-H: [CH2]c1ccc(C=CC(=O)COC(C)=O)cc1 + hydrogen atom ([H]) | 87.7
C-H: CC(=O)O[CH]C(=O)C=Cc1ccc(C)cc1 + hydrogen atom ([H]) | 91.3
C-C: methyl radical ([CH3]) + Cc1ccc(C=CC(=O)CO[C]=O)cc1 | 95.7
C-C: CC(=O)OC[C]=O + [CH]=Cc1ccc(C)cc1 | 98.0
C-H: [CH2]C(=O)OCC(=O)C=Cc1ccc(C)cc1 + hydrogen atom ([H]) | 98.9
C-O: acetyl radical (C[C]=O) + Cc1ccc(C=CC(=O)C[O])cc1 | 99.0
C-H: CC(=O)OCC(=O)C=[C]c1ccc(C)cc1 + hydrogen atom ([H]) | 102.9
C-C: CC(=O)OCC(=O)C=Cc1cc[c]cc1 + methyl radical ([CH3]) | 103.9
C-H: CC(=O)OCC(=O)[C]=Cc1ccc(C)cc1 + hydrogen atom ([H]) | 108.8
C-H: CC(=O)OCC(=O)C=Cc1[c]cc(C)cc1 + hydrogen atom ([H]) | 112.1
C-H: CC(=O)OCC(=O)C=Cc1c[c]c(C)cc1 + hydrogen atom ([H]) | 112.6
C-C: [CH]=CC(=O)COC(C)=O + Cc1cc[c]cc1 | 117.8

### C=CC1C(=O)NC(=O)C1c1ccc(Cl)cc1

C-H: C=C[C]1C(=O)NC(=O)C1c1ccc(Cl)cc1 + hydrogen atom ([H]) | 78.3
C-H: C=CC1[C](c2ccc(Cl)cc2)C(=O)NC1=O + hydrogen atom ([H]) | 81.1
C-C: vinyl radical ([CH]=C) + O=C1[CH]C(c2ccc(Cl)cc2)C(=O)N1 | 94.6
C-Cl: C=CC1C(=O)NC(=O)C1c1cc[c]cc1 + chlorine atom ([Cl]) | 97.0
C-C: C=CC1[CH]C(=O)NC1=O + Clc1cc[c]cc1 | 97.2
C-H: C=[C]C1C(=O)NC(=O)C1c1ccc(Cl)cc1 + hydrogen atom ([H]) | 108.8
C-H: C=CC1C(=O)NC(=O)C1c1[c]cc(Cl)cc1 + hydrogen atom ([H]) | 111.7
C-H: [CH]=CC1C(=O)NC(=O)C1c1ccc(Cl)cc1 + hydrogen atom ([H]) | 111.7
C-H: C=CC1C(=O)NC(=O)C1c1c[c]c(Cl)cc1 + hydrogen atom ([H]) | 114.6